## Calculated electron affinities of radicals (gas phase, 298.15 K, ±0.5 kcal/mol)

radical: anion; electron affinity (kcal/mol)
[CH2]C(=O)CCN(C)C=O: [CH2-]C(=O)CCN(C)C=O; 51.5
CC(=O)[CH]CN(C)C=O: CC(=O)[CH-]CN(C)C=O; 53.9